# Proton affinities of CC(=O)NC1(C(=O)Nc2cccc(C)c2)CCNC(F)C1, computed (gas phase, 298.15 K, ±0.7 kcal/mol)

ion formed,atom,proton affinity (kcal/mol)
CC(=O)NC1(C(=[OH+])Nc2cccc(C)c2)CCNC(F)C1,O,225.6